Calculated proton affinities (isolated molecules, 298.15 K, machine-learned potential, ±0.5 kcal/mol)

acetylcyclohexane, CC(=O)C1CCCCC1:

ion formed: atom; proton affinity (kcal/mol)
- CC(=[OH+])C1CCCCC1: O; 203.4

COc1cc(O)[nH]n1:

- COc1cc(O)[nH][nH+]1: N; 220.9
- C[OH+]c1cc(O)[nH]n1: O; 185.9
- COc1cc([OH2+])[nH]n1: O; 164.2

OCc1ncccc1O:

- OCc1[nH+]cccc1O: N; 228.1

C=CCNC=CC(C)=O:

- C=CCNC=CC(C)=[OH+]: O; 224.6
- C=CC[NH2+]C=CC(C)=O: N; 213.2

N=CC=CS:

- [NH2+]=CC=CS: N; 225.5

CCc1ccnc(N)c1:

- CCc1cc[nH+]c(N)c1: N; 230.9
- CCc1ccnc([NH3+])c1: N; 211.2

CC(=O)NCN=[N+]=[N-]:

- CC(=[OH+])NCN=[N+]=[N-]: O; 209.9

COC1OC1CCl:

- C[OH+]C1OC1CCl: O; 189.5